# Geometry (computed, gas phase, Å, at the energy minimum)

## CC(=O)CC#CCCc1ccccc1, C13H14O

Rotational constants (GHz): 0.870, 0.582, 0.412

28
CC(=O)CC#CCCc1ccccc1 C13H14O
C -1.47 1.57 -1.39
C -2.59 0.67 -0.97
O -3.20 -0.03 -1.75
C -2.97 0.67 0.51
C -1.79 0.53 1.36
C -0.76 0.41 1.98
C 0.54 0.19 2.61
C 1.25 -1.03 2.00
C 1.42 -0.90 0.51
C 2.39 -0.06 -0.02
C 2.52 0.10 -1.40
C 1.67 -0.58 -2.26
C 0.69 -1.43 -1.74
C 0.57 -1.58 -0.37
H -0.52 1.13 -1.08
H -1.55 2.54 -0.91
H -1.47 1.68 -2.47
H -3.68 -0.13 0.68
H -3.47 1.62 0.72
H 1.16 1.08 2.47
H 0.42 0.05 3.68
H 0.67 -1.93 2.23
H 2.23 -1.14 2.48
H 3.06 0.47 0.64
H 3.28 0.76 -1.80
H 1.77 -0.46 -3.33
H 0.02 -1.96 -2.40
H -0.19 -2.23 0.04

## CC(=O)CC#CCF, C6H7FO

Rotational constants (GHz): 5.643, 0.759, 0.706

15
CC(=O)CC#CCF C6H7FO
C 1.69 1.30 -0.12
C 2.01 -0.13 0.23
O 3.03 -0.45 0.78
C 1.00 -1.20 -0.18
C -0.40 -0.79 -0.05
C -1.55 -0.44 0.06
C -2.94 -0.03 0.21
F -3.45 0.44 -0.99
H 1.38 1.37 -1.16
H 2.55 1.93 0.07
H 0.84 1.64 0.48
H 1.20 -2.09 0.41
H 1.20 -1.44 -1.22
H -3.55 -0.88 0.52
H -3.03 0.76 0.95

## CC(=O)CC#CCOC(C)=O, C8H10O3

Rotational constants (GHz): 1.806, 0.565, 0.490

21
CC(=O)CC#CCOC(C)=O C8H10O3
C 0.09 -1.22 2.32
C 0.20 -2.43 1.42
O 1.04 -3.28 1.57
C -0.84 -2.57 0.31
C -1.13 -1.30 -0.35
C -1.31 -0.21 -0.83
C -1.46 1.13 -1.39
O -0.21 1.68 -1.81
C 0.63 2.03 -0.81
C 1.94 2.51 -1.35
O 0.33 1.93 0.35
H -0.93 -1.10 2.67
H 0.33 -0.32 1.75
H 0.77 -1.33 3.16
H -0.49 -3.32 -0.39
H -1.76 -2.95 0.77
H -1.91 1.79 -0.65
H -2.08 1.12 -2.28
H 1.78 3.22 -2.15
H 2.49 1.66 -1.75
H 2.51 2.96 -0.54